Enthalpies of isomers, calculated (isolated molecules, 298.15 K)

C11H12N2O3 (±0.011 eV)

isomer: relative enthalpy (eV)
CC(=O)CC(=O)O/N=C/c1ccc(N)cc1: 0.000
CC(=O)CC(=O)O/N=C\c1ccc(N)cc1: 0.101

C8H11Cl (±0.018 eV)

C=C(C)C1=C[C@@H](CCl)C1: 0.000
C=C(C)/C=C/[C@@H]1C[C@H]1Cl: 0.139
Cl/C(=C\C1CC1)C1CC1: 0.527
ClCCC#CC1CCC1: 0.715
C#CC[C@@H](Cl)CC1CC1: 0.816

C11H14O3 (±0.01 eV)

C=C(CO/C=C/CCO)c1ccco1: 0.000
C=C(CO/C=C\CCO)c1ccco1: 0.024

C5H7NO (±0.014 eV)

COc1ccc[nH]1: 0.000
CNc1ccco1: 0.107
N#C[C@@H]1CC[C@H]1O: 0.219
N#C[C@@H]1C[C@@H]1CO: 0.415
C#CC/N=C/CO: 1.821
NC#CC[C@@H]1CO1: 2.310

C6H8N2O3 (±0.02 eV)

CC(=O)N/C=C\C=N\C(=O)O: 0.000
COC(=O)C[C@@H](C#N)C(N)=O: 0.000
CC(=O)Oc1c[nH]c(CO)n1: 0.453
N#CCCOC(=N)CC(=O)O: 0.488
N#CCCC(=N)OCC(=O)O: 0.527
COC(=O)c1coc(CN)n1: 0.881
COc1coc(NC(C)=O)n1: 0.991
COC(=O)CC(=N)OCC#N: 1.120

C12H14 (±0.01 eV)

C=CCc1cccc(/C=C/C)c1: 0.000
C=CCc1cccc(/C=C\C)c1: 0.079